**Calculated conformers (isolated molecules, atoms numbered as in the SMILES, hydrogens last, ±0.004 eV)**

**C=C(C)c1cccc(/C=C/[SiH3])c1**

| conformer | shape | energy above the lowest (eV) |
| --- | --- | --- |
| 1 | C1-C2-C4-C5 154°; C7-C8-C9-C10 -9° | 0.000 |
| 2 | C1-C2-C4-C5 -154°; C7-C8-C9-C10 -5° | 0.000 |
| 3 | C1-C2-C4-C5 -25°; C7-C8-C9-C10 -171° | 0.001 |
| 4 | C1-C2-C4-C5 -28°; C7-C8-C9-C10 11° | 0.003 |
| 5 | C1-C2-C4-C5 152°; C7-C8-C9-C10 -171° | 0.003 |

**C=C(C)c1cccc(/C=C\[SiH3])c1**

| conformer | shape | energy above the lowest (eV) |
| --- | --- | --- |
| 1 | C1-C2-C4-C5 154°; C7-C8-C9-C10 -147° | 0.000 |
| 2 | C1-C2-C4-C5 -26°; C7-C8-C9-C10 -147° | 0.001 |
| 3 | C1-C2-C4-C5 27°; C7-C8-C9-C10 -147° | 0.006 |
| 4 | C1-C2-C4-C5 -154°; C7-C8-C9-C10 -146° | 0.015 |